Geometry (computed, gas phase, Å, at the energy minimum)

46
C15H25BrN3OP
H 0.83 -4.37 -0.49
H 3.03 3.03 -0.93
H 2.15 -0.27 -1.78
H 0.59 5.38 0.75
H 2.69 4.73 -0.60
H 3.19 3.67 0.71
C 1.17 -0.37 -1.33
H -0.60 3.30 -4.08
C 1.14 3.40 0.09
C -2.69 -0.75 0.46
H 1.08 2.38 0.50
H -2.80 -2.76 0.47
H -1.21 -5.31 3.48
H -0.77 3.33 -0.93
H 2.34 -2.89 -1.37
H 1.16 4.33 2.05
C 0.89 -1.52 -0.59
C -0.86 -4.37 3.07
H 0.41 4.40 -1.67
C 0.24 0.65 -1.50
C 1.90 -2.62 -0.41
H -0.25 -3.86 3.82
H -3.31 0.09 0.19
H 0.94 -2.80 1.94
H -1.71 -3.74 2.85
C 0.57 4.36 1.13
H -0.46 4.11 1.37
P 0.74 2.14 -2.43
H -1.65 2.33 -3.04
O -0.71 -2.72 0.75
Br -2.43 -0.36 2.48
C -1.02 0.49 -0.91
C 2.60 3.72 -0.20
N 1.33 -3.82 0.20
C -1.34 -0.64 -0.16
H -4.27 -1.99 0.64
C -0.70 2.35 -3.56
C -0.37 -1.64 0.00
C 0.42 -3.47 1.24
H -1.77 1.26 -1.02
N -3.35 -1.96 0.22
N -0.13 -4.64 1.83
C 0.29 3.43 -1.18
H 0.63 -5.29 1.99
H -0.69 1.55 -4.31
H 2.72 -2.27 0.22

Structure: CN[C@H]1NCc2cc([P@@](C)CC(C)C)cc([C@@H](N)Br)c2O1

31
C8H16BN3O3
C -0.24 -0.13 -0.20
N -1.07 -0.89 2.05
H -0.08 1.97 -0.53
H 2.19 2.65 2.02
B 0.63 -1.48 -0.16
H 1.93 0.17 -1.91
O 1.95 -1.53 0.20
H 0.62 -3.38 -0.47
H -1.91 0.69 -1.29
C -0.64 0.22 1.24
H -1.37 1.05 1.22
C 2.01 2.47 0.96
H 1.44 1.80 -2.37
O 0.03 -2.63 -0.55
H -1.18 -0.55 3.01
H -2.16 -1.96 0.64
H 1.11 -0.12 2.14
C -0.17 0.28 -2.56
H 0.09 -0.61 -3.14
O 2.33 3.23 0.07
C 0.60 1.11 -0.49
H 2.30 -0.64 0.37
N 0.63 0.72 1.83
H -1.67 -1.03 -1.60
H -0.63 0.98 -3.26
C -2.32 -1.47 1.59
C -1.16 -0.09 -1.41
H -3.12 -0.73 1.47
H -2.65 -2.22 2.31
C 1.11 0.88 -1.90
N 1.42 1.24 0.72

Structure: CN[C@H]1NN(C=O)[C@H]2CCC[C@]12B(O)O

31
C8H16BN3O3
H -1.05 1.80 -0.59
C 0.98 0.67 0.84
H 2.29 -2.84 -0.59
H -1.60 0.83 -3.31
H -1.88 0.26 0.93
H 1.15 1.32 2.93
O 3.09 2.29 -0.16
H -1.30 0.24 3.32
C 0.38 1.09 2.19
H 2.03 0.40 0.93
H 0.54 -0.29 -1.81
O 1.82 -2.01 -0.68
C -1.72 -0.22 -3.05
H -0.98 -0.80 -3.61
H -1.67 -1.44 1.29
B 0.86 -1.85 0.27
C 0.06 -0.48 0.29
H 1.81 2.76 -1.68
C -0.27 0.02 -1.13
N -1.57 -0.37 -1.60
H -2.71 -0.54 -3.34
C 2.01 2.28 -0.71
O 0.67 -2.88 1.14
N 0.89 1.71 -0.19
H -1.76 -1.33 -1.33
H 0.04 -0.86 3.04
H -0.02 -2.71 1.79
H -0.21 2.00 2.04
N -0.20 1.49 -1.06
C -0.54 -0.05 2.60
C -1.14 -0.48 1.25

Structure: CN[C@H]1NN(C=O)[C@H]2CCC[C@@]12B(O)O

58
C19H34N4O
N -1.64 -3.15 -2.29
C -0.90 -2.00 0.97
H 0.92 2.49 0.46
H 4.62 2.77 -0.46
C -2.01 -2.25 -0.06
H 2.15 4.63 1.66
H 1.22 -2.53 0.98
H -4.44 -1.25 2.11
H -4.18 -2.36 0.07
H -0.83 1.42 -2.65
H -0.63 -0.85 2.76
C -3.31 -2.49 0.73
C 3.05 4.25 -0.24
H -2.78 0.26 0.96
H 1.64 0.39 -0.81
H 0.05 -4.51 0.26
H -1.99 0.28 -3.39
C 2.95 4.00 1.27
H -3.12 -2.10 2.85
H 2.38 2.53 2.73
H -0.43 -0.71 -1.77
C 2.71 2.55 1.69
C -2.52 -0.31 1.85
H -2.67 0.34 2.70
C 2.35 1.09 -0.36
C -3.41 -1.55 1.95
C -1.03 -0.69 1.76
H -3.21 -0.66 -0.98
C -1.48 -3.48 -0.86
H 3.37 1.40 -2.21
N -2.54 -2.05 -2.39
H -3.33 -3.53 1.07
H 0.72 -1.62 -0.43
C 2.85 2.02 -1.46
C 3.78 3.16 -1.03
H 0.61 -3.93 -1.30
N -1.26 -0.23 -1.44
C 0.40 -2.38 0.28
C 0.97 0.73 1.67
H 2.05 4.36 -0.67
H -0.52 0.68 0.27
C -1.67 0.75 -2.45
H -2.08 -4.36 -0.65
C -2.30 -1.22 -1.19
H 3.55 5.21 -0.40
H 3.87 4.34 1.75
H -2.49 1.34 -2.06
H 3.17 0.49 0.03
H 3.64 1.99 1.67
H 4.20 3.60 -1.93
H 1.99 2.46 -1.98
H -0.76 -2.84 -2.67
C 1.68 1.79 0.84
N -0.27 0.42 1.22
H -3.47 -2.44 -2.36
H -1.07 -2.79 1.71
O 1.48 0.21 2.65
C -0.02 -3.68 -0.44

Structure: CN[C@H]1NN[C@H]2CC[C@H]3[C@@H](NC(=O)C4CCCCCC4)CCC[C@@]132

43
C12H22BN2O3PS2
C -0.26 -1.30 0.06
C -1.11 3.29 -0.77
H -0.56 -2.76 3.22
H 1.30 1.93 -0.98
C -1.55 -1.11 0.87
H -1.45 -0.46 1.74
C -3.92 -0.67 0.96
C -2.22 3.26 -1.58
H -4.75 -0.34 0.34
N -1.47 5.42 -2.03
H -3.17 4.71 -2.97
C -0.18 -2.67 0.78
H 2.65 -1.73 -0.40
H -0.50 -1.41 -1.00
H 3.63 -0.08 1.78
N -2.70 -0.71 0.15
B 0.86 -2.85 1.97
O 0.40 -2.86 3.24
C 2.07 -0.82 -2.26
H -0.07 2.61 0.97
C 2.40 -0.74 -0.78
H 2.88 -1.31 -2.80
H 1.95 0.18 -2.70
O 2.18 -3.02 1.70
S -0.39 4.83 -0.94
H -1.40 1.58 0.43
C 4.42 -0.24 1.05
H 1.15 -1.38 -2.44
H 2.69 -3.13 2.50
C -0.56 2.20 0.09
P 1.08 -0.07 0.34
H -0.03 0.95 -1.60
C 0.44 1.33 -0.69
H -4.16 -1.63 1.41
H -2.87 2.40 -1.67
H 4.70 -1.29 1.03
S 3.88 0.30 -0.58
C -2.37 4.48 -2.27
H -2.83 -1.31 -0.65
H -0.14 -3.52 0.08
O -1.53 -2.50 1.32
H -3.78 0.06 1.76
H 5.29 0.36 1.31

Structure: CN[C@H]1O[C@H](B(O)O)[C@@H]1[P@](CCc1ccns1)[C@@H](C)SC